**Reaction thermochemistry (calculated, isolated molecules, 298.15 K, ±0.8 kcal/mol)**

| reaction | type | heat of reaction (kcal/mol) |
| --- | --- | --- |
| CC(=O)Oc1cc([N+](=O)[O-])ccn1 + nitric acid (O[N+](=O)[O-]) → CC(=O)Oc1cc([N+](=O)[O-])c([N+](=O)[O-])cn1 + water (O) | nitration of the aromatic ring with nitric acid | -17.4 |
| CC(=O)Oc1cc([N+](=O)[O-])ccn1 + nitric acid (O[N+](=O)[O-]) → CC(=O)Oc1nccc([N+](=O)[O-])c1[N+](=O)[O-] + water (O) | nitration of the aromatic ring with nitric acid | -16.0 |
| CC(=O)Oc1ccnc(Br)c1 + nitric acid (O[N+](=O)[O-]) → CC(=O)Oc1cc(Br)ncc1[N+](=O)[O-] + water (O) | nitration of the aromatic ring with nitric acid | -24.0 |
| CC(=O)Oc1ccnc(Br)c1 + chlorine (ClCl) → CC(=O)Oc1cc(Br)ncc1Cl + hydrogen chloride (Cl) | chlorination of the aromatic ring | -26.8 |